Enthalpies of isomers of C14H18F4N4S2 (calculated, isolated molecules, 298.15 K, ±0.3 kcal/mol):

isomer: ΔH relative to the lowest isomer listed (kcal/mol)
FC(F)(CS[C@@H]1CNCSC1)[C@@H]1CCNc2ncncc2C1(F)F: 0.0
FC(F)(CS[C@@H]1CNCSC1)[C@H]1CCNc2ncncc2C1(F)F: 0.9